Distorted molecules: calculated positions (Å) and forces (eV/Å, ±0.009); atoms in the order of the SMILES, hydrogens last

C#CCC1=C[C@H]1OC(C)=O

Energy above the relaxed shape: 5.658 eV

atom	x (Å)	y (Å)	z (Å)	Fx (eV/Å)	Fy (eV/Å)	Fz (eV/Å)
C1	1.699	-3.591	1.217	6.543	-6.616	4.305
C2	1.038	-2.852	0.663	-4.438	6.407	-5.068
C3	0.297	-1.801	-0.018	-6.061	-3.245	3.399
C4	-0.260	-0.751	0.826	2.184	-1.674	-0.349
C5	-0.250	-0.124	1.945	0.950	1.206	3.143
C6	-0.985	0.455	0.874	-4.976	1.605	-0.131
O7	-0.693	1.666	0.290	2.258	0.874	-1.636
C8	-0.546	1.522	-1.139	5.576	26.752	16.548
C9	-0.079	2.958	-1.655	3.626	-3.025	2.800
O10	-0.766	0.683	-1.655	-5.834	-24.437	-15.434
H11	2.508	-4.271	1.573	-1.574	1.000	-0.282
H12	-0.961	-2.357	-0.337	3.053	0.889	0.939
H13	0.282	-1.428	-0.938	1.875	0.948	-4.137
H14	0.042	0.178	2.962	-0.069	-0.821	-0.799
H15	-2.098	0.543	0.876	0.351	-1.230	0.388
H16	0.089	2.628	-2.603	-0.253	0.678	-3.448
H17	-0.638	3.819	-1.383	-0.445	0.357	-0.066
H18	1.080	3.006	-1.311	-2.767	0.333	-0.169

OCCC/N=C\Oc1ccccc1

Energy above the relaxed shape: 8.567 eV

atom	x (Å)	y (Å)	z (Å)	Fx (eV/Å)	Fy (eV/Å)	Fz (eV/Å)
O1	2.670	1.519	-3.191	2.447	0.361	-2.459
C2	3.650	1.619	-2.224	-1.886	0.699	5.099
C3	3.475	0.492	-0.980	-5.595	-2.595	-5.328
C4	2.051	0.426	-0.240	5.530	8.946	-3.109
N5	1.044	0.656	-1.289	2.483	-1.684	1.883
C6	0.018	0.327	-0.707	-9.727	0.857	-4.683
O7	-0.421	0.223	0.493	0.665	-1.152	6.812
C8	-1.557	-0.554	0.999	5.629	12.551	7.538
C9	-2.247	-0.101	2.261	7.072	4.145	-1.702
C10	-3.353	-0.550	2.730	0.547	-4.789	-6.150
C11	-3.886	-1.639	1.974	-5.234	-2.348	2.505
C12	-3.214	-2.240	1.018	0.367	0.607	-5.806
C13	-2.047	-1.439	0.420	-7.528	-15.097	-8.617
H14	1.768	1.397	-2.954	-0.383	-0.235	1.460
H15	3.501	2.724	-1.580	0.827	-2.700	-1.831
H16	4.729	1.475	-2.530	-1.617	0.415	-0.424
H17	4.391	0.426	-0.651	4.358	0.176	3.551
H18	3.415	-0.564	-1.470	0.350	1.578	-0.214
H19	2.163	1.493	0.254	-0.752	-1.571	-0.263
H20	1.874	-0.146	0.545	-0.677	-3.439	2.767
H21	-1.046	0.444	-1.215	2.143	-0.434	-0.991
H22	-1.649	0.730	2.728	-0.954	-0.824	-0.158
H23	-3.802	-0.295	3.503	-3.664	2.789	6.858
H24	-5.039	-2.190	2.223	3.549	2.006	-0.379
H25	-3.802	-2.864	0.164	1.672	0.952	2.609
H26	-1.804	-1.875	-0.581	0.375	0.784	1.032

Cl/C=C/C=C\c1ccncc1

Energy above the relaxed shape: 4.201 eV

atom	x (Å)	y (Å)	z (Å)	Fx (eV/Å)	Fy (eV/Å)	Fz (eV/Å)
Cl1	0.709	-4.018	2.158	-0.461	-1.555	2.385
C2	1.005	-3.422	0.692	-0.828	7.399	-3.246
C3	0.687	-1.997	0.395	0.572	-3.043	2.107
C4	1.080	-1.347	-0.822	2.679	-8.193	-1.139
C5	0.697	-0.248	-1.268	0.204	7.641	-4.345
C6	-0.064	0.710	-0.527	-2.250	2.877	1.930
C7	-1.251	0.434	0.154	4.487	10.460	0.284
C8	-1.944	1.442	0.861	-3.063	1.250	0.086
N9	-1.819	2.792	0.737	4.002	-0.818	-0.303
C10	-0.509	3.133	0.137	-3.854	-2.874	1.571
C11	0.247	2.095	-0.359	3.608	2.003	-4.749
H12	1.518	-3.919	-0.102	0.182	-0.788	0.024
H13	0.195	-1.261	1.127	0.785	-1.825	-0.683
H14	1.638	-1.950	-1.674	-0.711	0.719	2.315
H15	1.205	0.197	-2.259	-1.359	-1.135	2.155
H16	-1.554	-0.404	0.173	-4.302	-11.075	0.409
H17	-2.930	1.177	1.451	2.106	0.200	-1.317
H18	-0.228	4.163	0.144	0.032	0.297	-0.239
H19	1.109	2.559	-1.182	-1.828	-1.541	2.754

C=C[C@H](O/C=C/C#CC)C(C)C

Energy above the relaxed shape: 1.882 eV

atom	x (Å)	y (Å)	z (Å)	Fx (eV/Å)	Fy (eV/Å)	Fz (eV/Å)
C1	-1.477	1.634	-1.451	-0.599	-0.873	-4.327
C2	-0.454	0.897	-1.932	0.571	-0.165	2.297
C3	0.653	0.372	-1.012	-0.501	2.432	0.058
O4	0.412	0.664	0.391	0.423	0.154	-1.672
C5	-0.395	-0.192	1.017	1.768	2.752	4.169
C6	-1.130	-1.182	0.584	0.509	0.841	1.060
C7	-1.812	-1.857	1.565	-3.222	-4.105	2.735
C8	-2.447	-2.638	2.304	1.308	2.325	-1.925
C9	-3.280	-3.430	3.189	2.789	-3.100	1.015
C10	1.982	0.986	-1.406	1.339	2.086	1.980
C11	1.964	2.566	-1.192	4.487	-1.822	1.501
C12	3.181	0.378	-0.518	-0.585	0.837	-3.498
H13	-1.612	1.847	-0.426	-0.162	0.288	0.747
H14	-2.241	1.886	-2.288	1.070	0.021	2.064
H15	-0.230	0.576	-2.937	-0.690	0.371	-0.418
H16	0.728	-0.657	-1.086	0.073	-2.286	-0.283
H17	-0.323	0.100	2.157	-0.442	-0.959	-2.295
H18	-1.201	-1.295	-0.421	-0.598	-0.997	-2.702
H19	-3.977	-2.934	3.758	-1.332	1.767	1.261
H20	-2.594	-4.031	3.985	-1.492	1.305	-1.825
H21	-3.874	-4.190	2.682	0.357	-0.067	-0.377
H22	2.202	0.835	-2.457	-0.152	-0.396	-0.156
H23	1.897	2.805	-0.110	-0.320	-0.237	-0.636
H24	3.081	2.912	-1.452	-2.584	-0.416	0.150
H25	1.232	3.049	-1.730	-1.404	1.172	-1.272
H26	4.157	0.791	-0.933	-1.187	-0.513	0.843
H27	3.009	0.600	0.504	0.076	0.007	0.850
H28	3.105	-0.669	-0.787	0.502	-0.421	0.658